Reaction enthalpies from bond strengths, calculated (gas phase, 298.15 K, bond dissociation enthalpies in kJ/mol, ±2 kJ/mol)

C#CN1CCC([N+](=O)[O-])CC1=O + [H][H] -> C#C + O=C1CC([N+](=O)[O-])CCN1
Broken: C-N in C#CN1CCC([N+](=O)[O-])CC1=O 512, H-H in [H][H] 435
Formed: C-H in C#C 557, N-H in O=C1CC([N+](=O)[O-])CCN1 457
ΔH = 947 - 1014 = -67 kJ/mol

C#CN1CCC(c2ccccc2)CC1=O + C -> C#CC + O=C1CC(c2ccccc2)CCN1
Broken: C-N in C#CN1CCC(c2ccccc2)CC1=O 509, C-H in C 438
Formed: C-C in C#CC 528, N-H in O=C1CC(c2ccccc2)CCN1 450
ΔH = 947 - 978 = -31 kJ/mol